# Calculated effects of one substituent (gas phase, 298.15 K, from a machine-learned potential, ±0.02 eV)

## Bond dissociation enthalpy

substituent: molecule | product | bond dissociation enthalpy (eV)
- amino: COOCCCCN | COOCCC[CH]N + [H] | 4.002
- acetyl: COOCCCCC(C)=O | COOCCC[CH]C(C)=O + [H] | 4.009
- mercapto: COOCCCCS | COOCCC[CH]S + [H] | 4.069
- hydroxy: COOCCCCO | COOCCC[CH]O + [H] | 4.090
- nitro: COOCCCC[N+](=O)[O-] | COOCCC[CH][N+](=O)[O-] + [H] | 4.139
- benzyl: COOCCCCCc1ccccc1 | COOCCC[CH]Cc1ccccc1 + [H] | 4.263
- methyl: CCCCCOOC | C[CH]CCCOOC + [H] | 4.278
- H: CCCCOOC | [CH2]CCCOOC + [H] | 4.395

## Deprotonation enthalpy

substituent: molecule | product | deprotonation enthalpy (eV)
- trifluoromethyl: CC(C)(C)C(NC(F)(F)F)C(=O)O | CC(C)(C)[C-](NC(F)(F)F)C(=O)O | 15.543
- 2-hydroxyethyl: CC(C)(C)C(NCCO)C(=O)O | CC(C)(C)[C-](NCCO)C(=O)O | 15.561
- dimethylamino: CN(C)NC(C(=O)O)C(C)(C)C | CN(C)N[C-](C(=O)O)C(C)(C)C | 15.739
- isopropenyl: C=C(C)NC(C(=O)O)C(C)(C)C | C=C(C)N[C-](C(=O)O)C(C)(C)C | 15.771
- 2-oxopropyl: CC(=O)CNC(C(=O)O)C(C)(C)C | CC(=O)CN[C-](C(=O)O)C(C)(C)C | 15.787
- H: CC(C)(C)C(N)C(=O)O | CC(C)(C)[C-](N)C(=O)O | 16.033

## Hydrogenation of the C=N bond with [H][H]

substituent: molecule | product | reaction enthalpy (eV)
- methylsulfinyl: CS(=O)COC(=N)CBr | CS(=O)COC(N)CBr | -0.848
- cyano: N#CCOC(=N)CBr | N#CCOC(N)CBr | -0.722
- dimethylphosphino: CP(C)COC(=N)CBr | CP(C)COC(N)CBr | -0.654
- tert-butyl: CC(C)(C)COC(=N)CBr | CC(C)(C)COC(N)CBr | -0.638
- difluoromethyl: N=C(CBr)OCC(F)F | NC(CBr)OCC(F)F | -0.632
- dimethylamino: CN(C)COC(=N)CBr | CN(C)COC(N)CBr | -0.631
- vinyl: C=CCOC(=N)CBr | C=CCOC(N)CBr | -0.629
- H: COC(=N)CBr | COC(N)CBr | -0.611